Bonds broken and formed, calculated (gas phase, 298.15 K, bond dissociation enthalpies in kJ/mol, machine-learned potential, ±1.9 kJ/mol)

CS(C)=O + OO -> CS(=O)CO + O; broken C-H in CS(C)=O 425, O-O in OO 210; formed C-O in CS(=O)CO 402, H-O in O 496; ΔH 635 - 898 = -263 kJ/mol

C#CCCSCBr + ClCl -> ClCSCBr + C#CCCl; broken C-C in C#CCCSCBr 301, Cl-Cl in ClCl 242; formed C-Cl in ClCSCBr 323, C-Cl in C#CCCl 291; ΔH 543 - 614 = -71 kJ/mol

C#CCSCC#N + Cl -> N#CCCl + C#CCS; broken C-S in C#CCSCC#N 279, Cl-H in Cl 431; formed C-Cl in N#CCCl 297, S-H in C#CCS 367; ΔH 710 - 664 = 46 kJ/mol